Conformers, calculated (gas phase, atoms numbered as in the SMILES, hydrogens last, from a machine-learned potential, ±0.4 kJ/mol):

**O=C(O)C[C@H]1CC[C@H](C2CCC2)CC1**

conformer: shape | ΔE (kJ/mol)
1: O1-C2-O3-H15 -1°; O1-C2-C4-C5 -18°; C2-C4-C5-C6 169°; C7-C8-C9-C10 171°; C4 on C5 equatorial; C9 on C8 equatorial | 0.00
2: O1-C2-O3-H15 0°; O1-C2-C4-C5 116°; C2-C4-C5-C6 179°; C7-C8-C9-C10 170°; C4 on C5 equatorial; C9 on C8 equatorial | 1.67
3: O1-C2-O3-H15 0°; O1-C2-C4-C5 79°; C2-C4-C5-C6 -66°; C7-C8-C9-C10 171°; C4 on C5 equatorial; C9 on C8 equatorial | 5.74
4: O1-C2-O3-H15 -1°; O1-C2-C4-C5 -18°; C2-C4-C5-C6 168°; C7-C8-C9-C10 -68°; C4 on C5 equatorial; C9 on C8 equatorial | 6.71
5: O1-C2-O3-H15 -1°; O1-C2-C4-C5 -18°; C2-C4-C5-C6 169°; C7-C8-C9-C10 -57°; C4 on C5 equatorial; C9 on C8 equatorial | 6.77

**O=C(O)C[C@H]1CC[C@@H](CCO)CC1**

1: O1-C2-O3-H14 0°; O1-C2-C4-C5 10°; C2-C4-C5-C6 -65°; C7-C8-C9-C10 47°; C8-C9-C10-O11 73°; C4 on C5 equatorial; C9 on C8 axial; hydrogen bond O11-H···O1 1.97 Å | 0.00
2: O1-C2-O3-H14 -1°; O1-C2-C4-C5 85°; C2-C4-C5-C6 -74°; C7-C8-C9-C10 -62°; C8-C9-C10-O11 -176°; C4 on C5 axial; C9 on C8 equatorial | 3.61
3: O1-C2-O3-H14 1°; O1-C2-C4-C5 14°; C2-C4-C5-C6 70°; C7-C8-C9-C10 -57°; C8-C9-C10-O11 -62° | 5.21
4: O1-C2-O3-H14 0°; O1-C2-C4-C5 -117°; C2-C4-C5-C6 58°; C7-C8-C9-C10 78°; C8-C9-C10-O11 76°; C4 on C5 equatorial; C9 on C8 axial | 7.02
5: O1-C2-O3-H14 -1°; O1-C2-C4-C5 109°; C2-C4-C5-C6 173°; C7-C8-C9-C10 -179°; C8-C9-C10-O11 57° | 7.07

**O=C(O)C[C@H]1CC[C@@H](CO)CC1**

1: O1-C2-O3-H13 -1°; O1-C2-C4-C5 -18°; C2-C4-C5-C6 166°; C7-C8-C9-O10 -175°; C8-C9-O10-H24 180°; C4 on C5 axial; C9 on C8 equatorial | 0.00
2: O1-C2-O3-H13 1°; O1-C2-C4-C5 13°; C2-C4-C5-C6 70°; C7-C8-C9-O10 63°; C8-C9-O10-H24 -179°; C4 on C5 axial; C9 on C8 equatorial | 0.06
3: O1-C2-O3-H13 0°; O1-C2-C4-C5 109°; C2-C4-C5-C6 -179°; C7-C8-C9-O10 -61°; C8-C9-O10-H24 -179°; C4 on C5 axial; C9 on C8 equatorial | 0.13
4: O1-C2-O3-H13 -1°; O1-C2-C4-C5 -16°; C2-C4-C5-C6 169°; C7-C8-C9-O10 62°; C8-C9-O10-H24 73°; C4 on C5 axial; C9 on C8 equatorial | 0.89
5: O1-C2-O3-H13 0°; O1-C2-C4-C5 112°; C2-C4-C5-C6 180°; C7-C8-C9-O10 -174°; C8-C9-O10-H24 -178°; C4 on C5 axial; C9 on C8 equatorial | 0.90

**O=C(O)C[C@H]1CC[C@H](CO)CC1**

1: O1-C2-O3-H13 1°; O1-C2-C4-C5 19°; C2-C4-C5-C6 69°; C7-C8-C9-O10 62°; C8-C9-O10-H24 -179°; C4 on C5 equatorial; C9 on C8 equatorial | 0.00
2: O1-C2-O3-H13 1°; O1-C2-C4-C5 14°; C2-C4-C5-C6 69°; C7-C8-C9-O10 -64°; C8-C9-O10-H24 70°; C4 on C5 equatorial; C9 on C8 equatorial | 1.38
3: O1-C2-O3-H13 0°; O1-C2-C4-C5 115°; C2-C4-C5-C6 178°; C7-C8-C9-O10 177°; C8-C9-O10-H24 -66°; C4 on C5 equatorial; C9 on C8 equatorial | 2.26
4: O1-C2-O3-H13 0°; O1-C2-C4-C5 -5°; C2-C4-C5-C6 -62°; C7-C8-C9-O10 63°; C8-C9-O10-H24 -65°; C4 on C5 equatorial; C9 on C8 equatorial | 5.60
5: O1-C2-O3-H13 0°; O1-C2-C4-C5 82°; C2-C4-C5-C6 -64°; C7-C8-C9-O10 175°; C8-C9-O10-H24 67°; C4 on C5 equatorial; C9 on C8 equatorial | 6.36

**O=C(O)C[C@H]1CC[C@@H](Cc2ccccc2)CC1**

1: O1-C2-O3-H18 -1°; O1-C2-C4-C5 -18°; C2-C4-C5-C6 170°; C7-C8-C9-C10 -63°; C8-C9-C10-C11 -73°; C4 on C5 equatorial; C9 on C8 axial | 0.00
2: O1-C2-O3-H18 0°; O1-C2-C4-C5 -2°; C2-C4-C5-C6 -62°; C7-C8-C9-C10 -59°; C8-C9-C10-C11 111°; C4 on C5 equatorial; C9 on C8 axial | 2.52
3: O1-C2-O3-H18 0°; O1-C2-C4-C5 -69°; C2-C4-C5-C6 -55°; C7-C8-C9-C10 -178°; C8-C9-C10-C11 70°; C4 on C5 equatorial; C9 on C8 axial | 4.40
4: O1-C2-O3-H18 1°; O1-C2-C4-C5 18°; C2-C4-C5-C6 68°; C7-C8-C9-C10 60°; C8-C9-C10-C11 90°; C4 on C5 equatorial; C9 on C8 axial | 13.24
5: O1-C2-O3-H18 -6°; O1-C2-C4-C5 95°; C2-C4-C5-C6 -55°; C7-C8-C9-C10 72°; C8-C9-C10-C11 93°; C4 on C5 equatorial; C9 on C8 axial | 15.31

**O=C(O)C[C@H]1CC[C@H](Cc2ccccc2)CC1**

1: O1-C2-O3-H18 1°; O1-C2-C4-C5 17°; C2-C4-C5-C6 69°; C7-C8-C9-C10 64°; C8-C9-C10-C11 -104°; C4 on C5 equatorial; C9 on C8 equatorial | 0.00
2: O1-C2-O3-H18 0°; O1-C2-C4-C5 -118°; C2-C4-C5-C6 59°; C7-C8-C9-C10 174°; C8-C9-C10-C11 -73°; C4 on C5 equatorial; C9 on C8 equatorial | 1.59
3: O1-C2-O3-H18 0°; O1-C2-C4-C5 116°; C2-C4-C5-C6 179°; C7-C8-C9-C10 174°; C8-C9-C10-C11 102°; C4 on C5 equatorial; C9 on C8 equatorial | 1.86
4: O1-C2-O3-H18 1°; O1-C2-C4-C5 18°; C2-C4-C5-C6 67°; C7-C8-C9-C10 -64°; C8-C9-C10-C11 -91°; C4 on C5 equatorial; C9 on C8 equatorial | 3.08
5: O1-C2-O3-H18 0°; O1-C2-C4-C5 79°; C2-C4-C5-C6 -66°; C7-C8-C9-C10 175°; C8-C9-C10-C11 105°; C4 on C5 equatorial; C9 on C8 equatorial | 5.62